Conformers (calculated, isolated molecules, atoms numbered as in the SMILES, hydrogens last, machine-learned potential, ±0.004 eV):

NCC(=O)NCCl:

conformer,shape,energy above the lowest (eV)
1,H8-N1-C2-C3 85°; N1-C2-C3-O4 -162°; C2-C3-N5-C6 -174°; C3-N5-C6-Cl7 92°,0.000
2,H8-N1-C2-C3 116°; N1-C2-C3-O4 -176°; C2-C3-N5-C6 -173°; C3-N5-C6-Cl7 91°; hydrogen bond N5-H···N1 2.15 Å,0.015
3,H8-N1-C2-C3 -64°; N1-C2-C3-O4 -10°; C2-C3-N5-C6 168°; C3-N5-C6-Cl7 -87°,0.092
4,H8-N1-C2-C3 62°; N1-C2-C3-O4 1°; C2-C3-N5-C6 15°; C3-N5-C6-Cl7 76°,0.157
5,H8-N1-C2-C3 66°; N1-C2-C3-O4 -118°; C2-C3-N5-C6 13°; C3-N5-C6-Cl7 78°,0.192

NCC(=O)NCOc1ccccc1:

conformer,shape,energy above the lowest (eV)
1,H14-N1-C2-C3 159°; N1-C2-C3-O4 164°; C2-C3-N5-C6 178°; C3-N5-C6-O7 -121°; N5-C6-O7-C8 72°,0.000
2,H14-N1-C2-C3 157°; N1-C2-C3-O4 164°; C2-C3-N5-C6 174°; C3-N5-C6-O7 -90°; N5-C6-O7-C8 -69°; hydrogen bond N5-H···N1 2.15 Å,0.075
3,H14-N1-C2-C3 -155°; N1-C2-C3-O4 -164°; C2-C3-N5-C6 -176°; C3-N5-C6-O7 93°; N5-C6-O7-C8 72°; hydrogen bond N5-H···N1 2.15 Å,0.076
4,H14-N1-C2-C3 151°; N1-C2-C3-O4 169°; C2-C3-N5-C6 -171°; C3-N5-C6-O7 91°; N5-C6-O7-C8 69°; hydrogen bond N5-H···N1 2.16 Å,0.086

NCC(=O)NCc1ccco1:

conformer,shape,energy above the lowest (eV)
1,H12-N1-C2-C3 155°; N1-C2-C3-O4 170°; C2-C3-N5-C6 -171°; C3-N5-C6-C7 84°; N5-C6-C7-C8 -96°,0.000
2,H12-N1-C2-C3 86°; N1-C2-C3-O4 -164°; C2-C3-N5-C6 -176°; C3-N5-C6-C7 89°; N5-C6-C7-C8 -100°,0.002
3,H12-N1-C2-C3 -87°; N1-C2-C3-O4 166°; C2-C3-N5-C6 -180°; C3-N5-C6-C7 177°; N5-C6-C7-C8 -115°,0.036
4,H12-N1-C2-C3 61°; N1-C2-C3-O4 9°; C2-C3-N5-C6 -171°; C3-N5-C6-C7 83°; N5-C6-C7-C8 -100°,0.079

NC[C@@H](N)C(=O)NCC(F)(F)F:

conformer,shape,energy above the lowest (eV)
1,H13-N1-C2-C3 163°; N1-C2-C3-N4 -59°; C2-C3-N4-H18 36°; C2-C3-C5-O6 37°; C3-C5-N7-C8 177°; hydrogen bond N7-H···N4 2.12 Å,0.000
2,H13-N1-C2-C3 164°; N1-C2-C3-N4 -58°; C2-C3-N4-H18 33°; C2-C3-C5-O6 40°; C3-C5-N7-C8 177°; hydrogen bond N7-H···N4 2.11 Å,0.001
3,H13-N1-C2-C3 162°; N1-C2-C3-N4 -60°; C2-C3-N4-H18 37°; C2-C3-C5-O6 32°; C3-C5-N7-C8 -179°,0.008
4,H13-N1-C2-C3 170°; N1-C2-C3-N4 163°; C2-C3-N4-H18 168°; C2-C3-C5-O6 -138°; C3-C5-N7-C8 -178°; hydrogen bond N7-H···N1 1.98 Å,0.091

NC[C@@H](N)C(=O)NCC1CCC1:

conformer,shape,energy above the lowest (eV)
1,H13-N1-C2-C3 -80°; N1-C2-C3-N4 -61°; C2-C3-N4-H18 -78°; C2-C3-C5-O6 33°; C3-C5-N7-C8 179°; hydrogen bond N7-H···N4 2.13 Å,0.000
2,H13-N1-C2-C3 164°; N1-C2-C3-N4 -61°; C2-C3-N4-H18 38°; C2-C3-C5-O6 36°; C3-C5-N7-C8 -177°,0.025
3,H13-N1-C2-C3 77°; N1-C2-C3-N4 61°; C2-C3-N4-H18 -157°; C2-C3-C5-O6 77°; C3-C5-N7-C8 -179°; hydrogen bond N7-H···N4 2.16 Å,0.048
4,H13-N1-C2-C3 170°; N1-C2-C3-N4 161°; C2-C3-N4-H18 58°; C2-C3-C5-O6 -132°; C3-C5-N7-C8 -177°; hydrogen bond N7-H···N1 2.04 Å,0.095
5,H13-N1-C2-C3 169°; N1-C2-C3-N4 161°; C2-C3-N4-H18 70°; C2-C3-C5-O6 -128°; C3-C5-N7-C8 -174°; hydrogen bond N7-H···N1 2.04 Å,0.104

NC[C@@H](N)C(=O)NCC=O:

conformer,shape,energy above the lowest (eV)
1,H11-N1-C2-C3 -79°; N1-C2-C3-N4 -61°; C2-C3-N4-H16 -78°; C2-C3-C5-O6 32°; C3-C5-N7-C8 -179°,0.000
2,H11-N1-C2-C3 161°; N1-C2-C3-N4 -61°; C2-C3-N4-H16 -79°; C2-C3-C5-O6 34°; C3-C5-N7-C8 179°,0.045
3,H11-N1-C2-C3 163°; N1-C2-C3-N4 162°; C2-C3-N4-H16 175°; C2-C3-C5-O6 -123°; C3-C5-N7-C8 -165°; hydrogen bond N7-H···N1 2.01 Å,0.084
4,H11-N1-C2-C3 76°; N1-C2-C3-N4 60°; C2-C3-N4-H16 -38°; C2-C3-C5-O6 73°; C3-C5-N7-C8 177°,0.091
5,H11-N1-C2-C3 52°; N1-C2-C3-N4 177°; C2-C3-N4-H16 -164°; C2-C3-C5-O6 81°; C3-C5-N7-C8 -169°; hydrogen bond N7-H···N4 2.14 Å,0.129